## Geometry of N#Cc1cnc(CN)nc1, C6H6N4 (calculated, isolated molecules, Å, at the energy minimum)

Rotational constants (GHz): 4.858, 0.724, 0.635

16
N#Cc1cnc(CN)nc1
N 2.2148 3.7375 1.4658
C 1.6752 2.8034 1.0449
C 1.0081 1.6515 0.5246
C 0.4916 0.6672 1.3602
N -0.1343 -0.4047 0.8816
C -0.2450 -0.4944 -0.4451
C -0.9308 -1.7086 -1.0270
N -1.6706 -2.5473 -0.1113
N 0.2213 0.3949 -1.3346
C 0.8425 1.4586 -0.8482
H 0.5871 0.7475 2.4352
H -1.5873 -1.3627 -1.8245
H -0.1573 -2.3039 -1.5179
H -2.4489 -2.0312 0.2766
H -1.0865 -2.7908 0.6776
H 1.2202 2.1833 -1.5579